Calculated bond dissociation enthalpy by substituent (isolated molecules, 298.15 K, ±0.5 kcal/mol):

{"substituent": "aminomethyl", "molecule": "C#CCCCCCCN", "product": "C#CC[CH]CCCCN + [H]", "bond_dissociation_enthalpy_kcal_per_mol": 99.4}
{"substituent": "methylsulfonyl", "molecule": "C#CCCCCCS(C)(=O)=O", "product": "C#CC[CH]CCCS(C)(=O)=O + [H]", "bond_dissociation_enthalpy_kcal_per_mol": 99.8}
{"substituent": "benzyl", "molecule": "C#CCCCCCCc1ccccc1", "product": "C#CC[CH]CCCCc1ccccc1 + [H]", "bond_dissociation_enthalpy_kcal_per_mol": 99.9}
{"substituent": "acetamido", "molecule": "C#CCCCCCNC(C)=O", "product": "C#CC[CH]CCCNC(C)=O + [H]", "bond_dissociation_enthalpy_kcal_per_mol": 100.0}
{"substituent": "mercapto", "molecule": "C#CCCCCCS", "product": "C#CC[CH]CCCS + [H]", "bond_dissociation_enthalpy_kcal_per_mol": 100.0}
{"substituent": "carboxy", "molecule": "C#CCCCCCC(=O)O", "product": "C#CC[CH]CCCC(=O)O + [H]", "bond_dissociation_enthalpy_kcal_per_mol": 100.1}
{"substituent": "vinyl", "molecule": "C#CCCCCCC=C", "product": "C#CC[CH]CCCC=C + [H]", "bond_dissociation_enthalpy_kcal_per_mol": 100.1}
{"substituent": "ethynyl", "molecule": "C#CCCCCCC#C", "product": "C#CC[CH]CCCC#C + [H]", "bond_dissociation_enthalpy_kcal_per_mol": 100.1}
{"substituent": "chloro", "molecule": "C#CCCCCCCl", "product": "C#CC[CH]CCCCl + [H]", "bond_dissociation_enthalpy_kcal_per_mol": 100.2}
{"substituent": "H", "molecule": "C#CCCCCC", "product": "C#CC[CH]CCC + [H]", "bond_dissociation_enthalpy_kcal_per_mol": 100.2}
{"substituent": "trifluoromethyl", "molecule": "C#CCCCCCC(F)(F)F", "product": "C#CC[CH]CCCC(F)(F)F + [H]", "bond_dissociation_enthalpy_kcal_per_mol": 100.2}
{"substituent": "carbamoyl", "molecule": "C#CCCCCCC(N)=O", "product": "C#CC[CH]CCCC(N)=O + [H]", "bond_dissociation_enthalpy_kcal_per_mol": 100.3}

{"substituent": "trimethylsilyl", "molecule": "C[Si](C)(C)C1CCN1", "product": "C[Si](C)(C)C1CC[N]1 + [H]", "bond_dissociation_enthalpy_kcal_per_mol": 89.7}
{"substituent": "dihydroxyboryl", "molecule": "OB(O)C1CCN1", "product": "OB(O)C1CC[N]1 + [H]", "bond_dissociation_enthalpy_kcal_per_mol": 93.7}
{"substituent": "H", "molecule": "C1CNC1", "product": "C1C[N]C1 + [H]", "bond_dissociation_enthalpy_kcal_per_mol": 93.7}
{"substituent": "isopropyl", "molecule": "CC(C)C1CCN1", "product": "CC(C)C1CC[N]1 + [H]", "bond_dissociation_enthalpy_kcal_per_mol": 94.4}
{"substituent": "cyclopropyl", "molecule": "C1CC(C2CC2)N1", "product": "C1CC(C2CC2)[N]1 + [H]", "bond_dissociation_enthalpy_kcal_per_mol": 94.5}
{"substituent": "4-aminophenyl", "molecule": "Nc1ccc(C2CCN2)cc1", "product": "Nc1ccc(C2CC[N]2)cc1 + [H]", "bond_dissociation_enthalpy_kcal_per_mol": 95.1}
{"substituent": "phenyl", "molecule": "c1ccc(C2CCN2)cc1", "product": "c1ccc(C2CC[N]2)cc1 + [H]", "bond_dissociation_enthalpy_kcal_per_mol": 95.2}
{"substituent": "hydroxymethyl", "molecule": "OCC1CCN1", "product": "OCC1CC[N]1 + [H]", "bond_dissociation_enthalpy_kcal_per_mol": 95.9}
{"substituent": "difluoromethyl", "molecule": "FC(F)C1CCN1", "product": "FC(F)C1CC[N]1 + [H]", "bond_dissociation_enthalpy_kcal_per_mol": 96.1}
{"substituent": "cyano", "molecule": "N#CC1CCN1", "product": "N#CC1CC[N]1 + [H]", "bond_dissociation_enthalpy_kcal_per_mol": 96.5}
{"substituent": "carboxymethyl", "molecule": "O=C(O)CC1CCN1", "product": "O=C(O)CC1CC[N]1 + [H]", "bond_dissociation_enthalpy_kcal_per_mol": 96.6}
{"substituent": "hydroxy", "molecule": "OC1CCN1", "product": "OC1CC[N]1 + [H]", "bond_dissociation_enthalpy_kcal_per_mol": 97.5}

{"substituent": "amino", "molecule": "NCC=C=CC1CO1", "product": "N[CH]C=C=CC1CO1 + [H]", "bond_dissociation_enthalpy_kcal_per_mol": 78.8}
{"substituent": "mercapto", "molecule": "SCC=C=CC1CO1", "product": "S[CH]C=C=CC1CO1 + [H]", "bond_dissociation_enthalpy_kcal_per_mol": 83.6}
{"substituent": "methoxy", "molecule": "COCC=C=CC1CO1", "product": "CO[CH]C=C=CC1CO1 + [H]", "bond_dissociation_enthalpy_kcal_per_mol": 83.9}
{"substituent": "2-oxopropyl", "molecule": "CC(=O)CCC=C=CC1CO1", "product": "CC(=O)C[CH]C=C=CC1CO1 + [H]", "bond_dissociation_enthalpy_kcal_per_mol": 87.0}
{"substituent": "bromo", "molecule": "BrCC=C=CC1CO1", "product": "Br[CH]C=C=CC1CO1 + [H]", "bond_dissociation_enthalpy_kcal_per_mol": 88.2}
{"substituent": "H", "molecule": "CC=C=CC1CO1", "product": "[CH2]C=C=CC1CO1 + [H]", "bond_dissociation_enthalpy_kcal_per_mol": 89.2}